## Calculated tautomeric equilibria (gas phase, 298.15 K, ±1.9 kJ/mol)

tautomer A: tautomer B | ΔH (A to B) (kJ/mol) | ΔG (A to B) (kJ/mol)
C=C(O)PCc1ccco1: CC(=O)PCc1ccco1 | -50.0 | -54.0
COC(O)=CPC1CCC1: COC(=O)CPC1CCC1 | -89.6 | -90.6